Reaction enthalpies from bond strengths, computed (isolated molecules, 298.15 K, bond dissociation enthalpies in kJ/mol, ±2 kJ/mol)

CC(CC(N)=O)C(=O)O + ClCl → Cl + CC(Cl)(CC(N)=O)C(=O)O: ΔH -114.6 kJ/mol
  broken: H-C in CC(CC(N)=O)C(=O)O 371.6, Cl-Cl in ClCl 242.0
  formed: H-Cl in Cl 431.1, C-Cl in CC(Cl)(CC(N)=O)C(=O)O 297.1

NCC[SiH2]O + Cl → NCCl + C[SiH2]O: ΔH 11.3 kJ/mol
  broken: C-C in NCC[SiH2]O 346.9, Cl-H in Cl 431.1
  formed: C-Cl in NCCl 342.8, C-H in C[SiH2]O 423.9